Computed reaction enthalpies from bond strengths (isolated molecules, 298.15 K, bond dissociation enthalpies in kcal/mol, ±0.6 kcal/mol):

COP(=O)(C=CCc1ccccc1)OC + S (hydrogen sulfide) → Sc1ccccc1 (thiophenol) + CC=CP(=O)(OC)OC: ΔH 4.4 kcal/mol
  broken: C-C in COP(=O)(C=CCc1ccccc1)OC 88.8, S-H in S (hydrogen sulfide) 90.9
  formed: C-S in Sc1ccccc1 (thiophenol) 87.6, C-H in CC=CP(=O)(OC)OC 87.7

COP(=O)(OC)OC=CCN + N (ammonia) → NCN + C=COP(=O)(OC)OC: ΔH 7.1 kcal/mol
  broken: C-C in COP(=O)(OC)OC=CCN 96.5, N-H in N (ammonia) 107.2
  formed: C-N in NCN 81.9, C-H in C=COP(=O)(OC)OC 114.7